# Calculated geometry (gas phase, Å, at the energy minimum)

30
C9H18N2O
H -3.38 -0.06 -2.08
H 2.14 2.42 -1.67
H 1.58 3.97 -0.98
C -1.53 -0.98 -1.70
C 0.30 -1.07 2.86
C 2.14 0.18 2.02
C 1.29 2.97 -1.26
C -0.06 0.53 1.14
H 0.09 -0.34 3.67
H 0.50 2.98 -2.01
H 2.82 -0.58 2.40
H -3.08 -2.41 -2.10
H 0.50 -1.38 -2.15
O 0.83 2.36 -0.06
C -2.02 -2.39 -1.86
H -1.96 1.09 -1.74
N 0.43 0.50 -1.31
H -0.22 1.38 1.83
H 2.58 0.62 1.13
C 0.41 1.08 -0.18
H 0.13 -1.41 -0.44
H -1.86 -2.95 -0.94
N 0.87 -0.44 1.69
H -1.47 -2.91 -2.64
C -2.33 0.08 -1.85
H 2.03 0.97 2.77
H -1.02 0.04 0.99
H -0.64 -1.56 2.60
H 0.98 -1.82 3.25
C -0.06 -0.87 -1.37
SMILES: C=C(C)C/N=C(\CN(C)C)OC

27
C8H15O3P
O 3.20 0.26 -0.86
H -3.68 -1.48 1.51
C -0.97 1.15 -0.34
C 1.37 1.43 0.25
H -1.54 0.32 -2.23
C 2.85 1.25 0.07
C -3.35 -0.59 0.98
H -1.43 -2.90 0.43
H 0.76 0.32 -1.43
O 1.07 2.17 1.31
H 0.08 2.25 1.31
H 3.29 1.05 1.06
H -0.47 -2.18 -0.86
C -1.13 -1.96 -0.02
H -2.64 -0.04 1.59
H 3.82 -1.14 0.53
H 3.41 -1.73 -1.09
O -1.35 1.83 0.62
C 0.44 0.90 -0.58
H 2.12 -1.28 0.04
H -0.58 -1.37 0.72
H -2.83 1.17 -1.36
H -4.23 0.04 0.81
P -2.65 -1.11 -0.63
H 3.27 2.19 -0.28
C -1.97 0.51 -1.25
C 3.13 -1.04 -0.31
SMILES: COC/C(O)=C/C(=O)CP(C)C

27
C8H15O3P
H 2.13 -3.45 3.35
H -0.62 -0.59 2.67
H 2.48 -3.25 0.45
H -1.19 3.80 -4.18
H -1.80 1.38 -1.59
H 0.41 -3.62 2.96
H 0.29 1.49 1.65
C 1.52 -2.73 0.44
C 1.20 -2.91 3.21
P 1.41 -1.64 1.91
O -0.99 -0.67 -0.50
H -1.00 -2.00 1.63
C -0.55 -0.22 0.55
C -1.24 2.83 -3.70
C -0.13 1.16 0.71
H -2.27 2.48 -3.69
O -0.76 2.99 -2.39
H -0.63 2.12 -4.26
H 1.46 -2.14 -0.47
H 0.71 -3.47 0.43
H 0.95 -2.42 4.16
C -0.78 1.77 -1.66
H -0.00 3.81 -0.91
C -0.36 -1.12 1.75
O 0.16 3.33 -0.08
C -0.23 2.07 -0.29
H -0.17 1.01 -2.15
SMILES: COC/C(O)=C\C(=O)CP(C)C